## Calculated conformers of CO[C@@H]1NC[C@](C(C)C)(C(F)F)N1 (gas phase, atoms numbered as in the SMILES, hydrogens last, ±0.1 kcal/mol)

| conformer | shape | energy above the lowest (kcal/mol) |
| --- | --- | --- |
| 1 | C1-O2-C3-N4 -70°; C5-C6-C7-C8 179°; C5-C6-C10-F11 -165° | 0.00 |
| 2 | C1-O2-C3-N4 -180°; C5-C6-C7-C8 57°; C5-C6-C10-F11 -51° | 1.00 |
| 3 | C1-O2-C3-N4 -70°; C5-C6-C7-C8 -68°; C5-C6-C10-F11 -177° | 1.27 |
| 4 | C1-O2-C3-N4 -70°; C5-C6-C7-C8 178°; C5-C6-C10-F11 66° | 1.81 |
| 5 | C1-O2-C3-N4 180°; C5-C6-C7-C8 -74°; C5-C6-C10-F11 -65° | 2.36 |